Conformers (computed, isolated molecules, atoms numbered as in the SMILES, hydrogens last, ±0.004 eV):

CC(=O)OC/C=C\c1cccc(O)c1:

{"conformer": "1", "shape": "C1-C2-O4-C5 178°; C2-O4-C5-C6 -74°; O4-C5-C6-C7 -92°; C6-C7-C8-C9 -144°; C11-C12-O13-H25 179°", "relative_energy_ev": 0.000}
{"conformer": "2", "shape": "C1-C2-O4-C5 174°; C2-O4-C5-C6 -130°; O4-C5-C6-C7 46°; C6-C7-C8-C9 -143°; C11-C12-O13-H25 161°", "relative_energy_ev": 0.000}
{"conformer": "3", "shape": "C1-C2-O4-C5 178°; C2-O4-C5-C6 -75°; O4-C5-C6-C7 -93°; C6-C7-C8-C9 -145°; C11-C12-O13-H25 -1°", "relative_energy_ev": 0.015}
{"conformer": "4", "shape": "C1-C2-O4-C5 179°; C2-O4-C5-C6 -76°; O4-C5-C6-C7 -95°; C6-C7-C8-C9 39°; C11-C12-O13-H25 -180°", "relative_energy_ev": 0.015}

CO[SiH2]OCC1CCC1:

{"conformer": "1", "shape": "C1-O2-Si3-O4 60°; O2-Si3-O4-C5 62°; Si3-O4-C5-C6 -171°; O4-C5-C6-C7 -52°", "relative_energy_ev": 0.000}
{"conformer": "2", "shape": "C1-O2-Si3-O4 -61°; O2-Si3-O4-C5 -61°; Si3-O4-C5-C6 -179°; O4-C5-C6-C7 53°", "relative_energy_ev": 0.002}
{"conformer": "3", "shape": "C1-O2-Si3-O4 62°; O2-Si3-O4-C5 63°; Si3-O4-C5-C6 171°; O4-C5-C6-C7 -175°", "relative_energy_ev": 0.019}
{"conformer": "4", "shape": "C1-O2-Si3-O4 63°; O2-Si3-O4-C5 64°; Si3-O4-C5-C6 179°; O4-C5-C6-C7 -168°", "relative_energy_ev": 0.033}
{"conformer": "5", "shape": "C1-O2-Si3-O4 62°; O2-Si3-O4-C5 63°; Si3-O4-C5-C6 174°; O4-C5-C6-C7 50°", "relative_energy_ev": 0.035}

CS[C@]1(O)C[C@H](C)[C@H]1C[C@H]1[C@@H](C)[C@H]2CCCCC[C@]23CCN[C@H]13:

{"conformer": "1", "shape": "C1-S2-C3-O4 -53°; S2-C3-O4-H27 -56°; C6-C8-C9-C10 178°; C8-C9-C10-C11 63°", "relative_energy_ev": 0.000}
{"conformer": "2", "shape": "C1-S2-C3-O4 -63°; S2-C3-O4-H27 -54°; C6-C8-C9-C10 -94°; C8-C9-C10-C11 69°", "relative_energy_ev": 0.004}
{"conformer": "3", "shape": "C1-S2-C3-O4 -175°; S2-C3-O4-H27 55°; C6-C8-C9-C10 170°; C8-C9-C10-C11 140°; hydrogen bond O4-H···N22 1.84 Å", "relative_energy_ev": 0.029}
{"conformer": "4", "shape": "C1-S2-C3-O4 -59°; S2-C3-O4-H27 -49°; C6-C8-C9-C10 -151°; C8-C9-C10-C11 169°", "relative_energy_ev": 0.048}
{"conformer": "5", "shape": "C1-S2-C3-O4 64°; S2-C3-O4-H27 -150°; C6-C8-C9-C10 173°; C8-C9-C10-C11 66°", "relative_energy_ev": 0.096}

CS[C@]1(O)C[C@H](C)[C@H]1C[C@@H]1[C@H](C)[C@H]2CCCCC[C@@]23CCN[C@H]13:

{"conformer": "1", "shape": "C1-S2-C3-O4 61°; S2-C3-O4-H27 56°; C6-C8-C9-C10 176°; C8-C9-C10-C11 172°", "relative_energy_ev": 0.000}
{"conformer": "2", "shape": "C1-S2-C3-O4 -62°; S2-C3-O4-H27 -48°; C6-C8-C9-C10 -177°; C8-C9-C10-C11 -178°", "relative_energy_ev": 0.034}
{"conformer": "3", "shape": "C1-S2-C3-O4 172°; S2-C3-O4-H27 -62°; C6-C8-C9-C10 173°; C8-C9-C10-C11 169°", "relative_energy_ev": 0.037}
{"conformer": "4", "shape": "C1-S2-C3-O4 62°; S2-C3-O4-H27 56°; C6-C8-C9-C10 175°; C8-C9-C10-C11 171°", "relative_energy_ev": 0.073}
{"conformer": "5", "shape": "C1-S2-C3-O4 60°; S2-C3-O4-H27 58°; C6-C8-C9-C10 -73°; C8-C9-C10-C11 -96°", "relative_energy_ev": 0.096}

CS[C@]1(O)C[C@H](C)[C@H]1C[C@@H]1[C@H](C)[C@H]2CCCCC[C@@]23CCN[C@@H]13:

{"conformer": "1", "shape": "C1-S2-C3-O4 64°; S2-C3-O4-H27 53°; C6-C8-C9-C10 180°; C8-C9-C10-C11 -170°", "relative_energy_ev": 0.000}
{"conformer": "2", "shape": "C1-S2-C3-O4 -63°; S2-C3-O4-H27 -54°; C6-C8-C9-C10 -66°; C8-C9-C10-C11 -88°", "relative_energy_ev": 0.077}
{"conformer": "3", "shape": "C1-S2-C3-O4 61°; S2-C3-O4-H27 49°; C6-C8-C9-C10 -76°; C8-C9-C10-C11 -78°", "relative_energy_ev": 0.188}
{"conformer": "4", "shape": "C1-S2-C3-O4 61°; S2-C3-O4-H27 55°; C6-C8-C9-C10 -65°; C8-C9-C10-C11 -84°", "relative_energy_ev": 0.199}
{"conformer": "5", "shape": "C1-S2-C3-O4 -62°; S2-C3-O4-H27 -49°; C6-C8-C9-C10 -85°; C8-C9-C10-C11 -167°", "relative_energy_ev": 0.246}

C#CCC(=C)/C=C/C=C:

{"conformer": "1", "shape": "C2-C3-C4-C5 0°; C3-C4-C6-C7 0°; C6-C7-C8-C9 -180°", "relative_energy_ev": 0.000}
{"conformer": "2", "shape": "C2-C3-C4-C5 113°; C3-C4-C6-C7 0°; C6-C7-C8-C9 -180°", "relative_energy_ev": 0.028}
{"conformer": "3", "shape": "C2-C3-C4-C5 0°; C3-C4-C6-C7 148°; C6-C7-C8-C9 -180°", "relative_energy_ev": 0.123}
{"conformer": "4", "shape": "C2-C3-C4-C5 120°; C3-C4-C6-C7 -148°; C6-C7-C8-C9 -179°", "relative_energy_ev": 0.135}
{"conformer": "5", "shape": "C2-C3-C4-C5 0°; C3-C4-C6-C7 -1°; C6-C7-C8-C9 -30°", "relative_energy_ev": 0.136}